# Calculated conformers (gas phase, atoms numbered as in the SMILES, hydrogens last, from a machine-learned potential, ±0.4 kJ/mol)

## COC(=O)[C@@H]1CN(C(C)=O)CCO1

| conformer | shape | relative energy (kJ/mol) |
| --- | --- | --- |
| 1 | C1-O2-C3-O4 0°; O2-C3-C5-C6 153°; C6-N7-C8-C9 6° | 0.00 |
| 2 | C1-O2-C3-O4 0°; O2-C3-C5-C6 -63°; C6-N7-C8-C9 9° | 2.04 |
| 3 | C1-O2-C3-O4 -1°; O2-C3-C5-C6 -73°; C6-N7-C8-C9 -175° | 2.77 |
| 4 | C1-O2-C3-O4 1°; O2-C3-C5-C6 171°; C6-N7-C8-C9 -175° | 3.77 |

## Cc1ccc(-c2ccc(OC(F)(F)F)o2)cc1

| conformer | shape | relative energy (kJ/mol) |
| --- | --- | --- |
| 1 | C4-C5-C6-C7 11°; C8-C9-O10-C11 86°; C9-O10-C11-F12 56° | 0.00 |
| 2 | C4-C5-C6-C7 1°; C8-C9-O10-C11 0°; C9-O10-C11-F12 61° | 3.33 |
| 3 | C4-C5-C6-C7 0°; C8-C9-O10-C11 -180°; C9-O10-C11-F12 61° | 9.05 |